Proton affinities (computed, isolated molecules, 298.15 K, ±0.6 kcal/mol)

NCNS(=O)(=O)c1cccc(CN)c1

ion formed                     atom  proton affinity (kcal/mol)
NCc1cccc(S(=O)(=O)NC[NH3+])c1  N     224.0
NCNS(=O)(=O)c1cccc(C[NH3+])c1  N     222.1

NCNS(=O)(=O)c1cccc(CO)c1

ion formed                     atom  proton affinity (kcal/mol)
[NH3+]CNS(=O)(=O)c1cccc(CO)c1  N     224.2

NCNS(=O)(=O)c1cccc(Cl)c1

ion formed                     atom  proton affinity (kcal/mol)
[NH3+]CNS(=O)(=O)c1cccc(Cl)c1  N     218.9